**Enthalpies of isomers of C8H11NS2 (calculated, gas phase, 298.15 K, ±2 kJ/mol)**

isomer,enthalpy above the lowest of these (kJ/mol)
c1nc2c(s1)CCCCCS2,0.0
CSCNc1cccc(S)c1,11.5
CN(C)C(=S)Cc1cccs1,39.3
C=C[C@@H](SC)S/C=C\CC#N,147.1
C#C[C@@]12CCN[C@@H]1CSCS2,174.0